Reaction enthalpies from bond strengths, computed (gas phase, 298.15 K, bond dissociation enthalpies in kcal/mol, ±0.6 kcal/mol)

CC(=O)NC1CCN(N(C)C)CC1 + hydrogen sulfide, S → CN(C)N1CCC(S)CC1 + acetamide, CC(N)=O
Broken: C-N in CC(=O)NC1CCN(N(C)C)CC1 94.1, S-H in hydrogen sulfide, S 90.9
Formed: C-S in CN(C)N1CCC(S)CC1 75.2, N-H in acetamide, CC(N)=O 111.6
ΔH = 185.0 - 186.8 = -1.8 kcal/mol